**Heats of reaction, calculated (gas phase, 298.15 K, from a machine-learned potential, ±3 kJ/mol)**

| reaction | reaction enthalpy (kJ/mol) | Gibbs energy of reaction (kJ/mol) | log10 K |
| --- | --- | --- | --- |
| NCc1csc(Br)n1 + hydrogen chloride (Cl) → NCc1csc(Cl)n1 + hydrogen bromide (Br) | 5 | 5 | -0.9 |
| NCc1csc(Br)n1 + methane (C) → methylamine (CN) + Cc1csc(Br)n1 | 18 | 10 | -1.7 |
| CC(=O)OC1COC(C2CC2)C1 + chlorine (ClCl) → CC(=O)OC1COC(C2(Cl)CC2)C1 + hydrogen chloride (Cl) | -128 | -124 | 21.8 |
| CC(=O)OC1COC(C2CC2)C1 + hydrogen ([H][H]) → CCCC1CC(OC(C)=O)CO1 | -153 | -121 | 21.3 |
| Fc1nccc(S)n1 + chlorine (ClCl) → Fc1nc(S)cc(Cl)n1 + hydrogen chloride (Cl) | -124 | -122 | 21.3 |
| Fc1nccc(S)n1 + nitric acid (O[N+](=O)[O-]) → O=[N+]([O-])c1cc(S)nc(F)n1 + water (O) | -103 | -97 | 17.0 |
| CCCCCCCCl + methane (C) → butane (CCCC) + CCCCCl | 12 | 5 | -0.9 |
| CCCCCCCCl + water (O) → CCCCCCCO + hydrogen chloride (Cl) | 29 | 30 | -5.3 |
| C=CCC(C)CC#N + methane (C) → C=CCCC + CCC#N | 24 | 13 | -2.3 |
| C=CCC(C)CC#N + water (O) → CC(O)CC(C)CC#N | -48 | -2 | 0.3 |
| CP(C)CSC(=O)CP(C)C + hydrogen peroxide (OO) → CP(C)CC(=O)S(=O)CP(C)C + water (O) | -184 | -178 | 31.2 |
| CP(C)CSC(=O)CP(C)C + chlorine (ClCl) → CP(C)CSC(=O)CP(C)CCl + hydrogen chloride (Cl) | -107 | -105 | 18.3 |
| C=C(C)c1ncccc1S + chlorine (ClCl) → C=C(C)c1nccc(Cl)c1S + hydrogen chloride (Cl) | -122 | -119 | 20.9 |
| C=C(C)c1ncccc1S + 1,3-butadiene (C=CC=C) → CC1(c2ncccc2S)CC=CCC1 | -147 | -82 | 14.4 |
| COC(=O)CC(O)CC(C)C + chlorine (ClCl) → COC(=O)CC(O)(Cl)CC(C)C + hydrogen chloride (Cl) | -138 | -132 | 23.1 |
| COC(=O)CC(O)CC(C)C → COC(=O)CC(=O)CC(C)C + hydrogen ([H][H]) | 74 | 36 | -6.2 |
| NCc1ccc2c(O)c[nH]c2c1 + chlorine (ClCl) → NC(Cl)c1ccc2c(O)c[nH]c2c1 + hydrogen chloride (Cl) | -144 | -139 | 24.3 |
| NCc1ccc2c(O)c[nH]c2c1 + nitric acid (O[N+](=O)[O-]) → NCc1cc([N+](=O)[O-])c2c(O)c[nH]c2c1 + water (O) | -145 | -132 | 23.2 |
| NCC#CCS + methane (C) → C#CCS + ethylamine (CCN) | 24 | 19 | -3.3 |
| NCC#CCS + methane (C) → CC#CCS + methylamine (CN) | 13 | 4 | -0.7 |
| COC1CCN(N(C)C)CC1 + chlorine (ClCl) → CN(C)N1CCC(OCCl)CC1 + hydrogen chloride (Cl) | -138 | -134 | 23.5 |
| COC1CCN(N(C)C)CC1 + chlorine (ClCl) → COC1CCN(N(C)CCl)CC1 + hydrogen chloride (Cl) | -144 | -142 | 25.0 |